Isomers, computed (gas phase, 298.15 K)

C12H12O3 (±3 kJ/mol)

| isomer | enthalpy above the lowest of these (kJ/mol) |
| --- | --- |
| CC(=O)Oc1cccc(/C=C/CC=O)c1 | 0 |
| Cc1ccc(CC(=O)C(=O)CC=O)cc1 | 2 |
| COc1ccc(C=C=COC(C)=O)cc1 | 125 |
| O=CC(=O)/C=C/[C@H](O)Cc1ccccc1 | 60 |

C8H18O3S (±2 kJ/mol)

| isomer | enthalpy above the lowest of these (kJ/mol) |
| --- | --- |
| CCC[C@H](CCOC)S(C)(=O)=O | 69 |
| CO[C@](O)(C[S@](C)=O)C(C)(C)C | 69 |
| C[S@](=O)[C@@H](O)[C@H](O)CC(C)(C)C | 48 |
| CC(C)(C)C[C@H](O)CS(C)(=O)=O | 0 |
| COC(C[S@](C)=O)(OC)C(C)C | 141 |
| CCC[C@H](CCS(C)(=O)=O)OC | 59 |

C6H8N2O2S (±2 kJ/mol)

| isomer | enthalpy above the lowest of these (kJ/mol) |
| --- | --- |
| CC(C)c1nc([N+](=O)[O-])cs1 | 265 |
| CSc1nc(NC(C)=O)co1 | 0 |
| Cc1ncc(S(C)(=O)=O)cn1 | 52 |
| CSc1coc(NC(C)=O)n1 | 9 |
| COC(=O)c1csc(CN)n1 | 7 |
| Cc1cnc(S(C)(=O)=O)nc1 | 74 |

C11H18O2 (±1 kJ/mol)

| isomer | enthalpy above the lowest of these (kJ/mol) |
| --- | --- |
| CC(=O)CC(=O)/C=C\CC(C)(C)C | 16 |
| CC(=O)CC(=O)/C=C/CC(C)(C)C | 0 |

C9H10F2O (±0.9 kJ/mol)

| isomer | enthalpy above the lowest of these (kJ/mol) |
| --- | --- |
| FC(F)/C=C/C=C/C=C/[C@H]1CO1 | 0 |
| FC(F)\C=C/C=C/C=C/[C@H]1CO1 | 8 |
| FC(F)/C=C/C=C\C=C\[C@H]1CO1 | 8 |
| FC(F)/C=C/C=C/C=C\[C@H]1CO1 | 7 |

C12H20F2OS (±1.1 kJ/mol)

| isomer | enthalpy above the lowest of these (kJ/mol) |
| --- | --- |
| CCO[C@H]1CSC[C@@H]2CCC[C@@H]2[C@H]1C(F)F | 9 |
| CCO[C@H]1CSC[C@H]2CCC[C@@H]2[C@H]1C(F)F | 4 |
| CCO[C@H]1CSC[C@@H]2CCC[C@H]2[C@@H]1C(F)F | 0 |
| CCO[C@H]1CSC[C@@H]2CCC[C@H]2[C@H]1C(F)F | 11 |

C13H22BrNO5S (±1.3 kJ/mol)

| isomer | enthalpy above the lowest of these (kJ/mol) |
| --- | --- |
| C[C@H](Br)O[C@H]1C[C@@H](S(N)(=O)=O)C[C@H]1O[C@@H]1CO[C@H]2CC[C@@H]12 | 0 |
| C[C@H](Br)O[C@H]1C[C@H](S(N)(=O)=O)C[C@@H]1O[C@@H]1CO[C@@H]2CC[C@H]21 | 97 |

C9H7NO2 (±2 kJ/mol)

| isomer | enthalpy above the lowest of these (kJ/mol) |
| --- | --- |
| CC(=O)Oc1ccc(C#N)cc1 | 0 |
| Oc1nc(-c2ccccc2)co1 | 19 |
| C#Cc1ncccc1OC(C)=O | 167 |
| C#Cc1cncc(C(=O)OC)c1 | 162 |
| Oc1cc(-c2ccccc2)on1 | 122 |